## Calculated isomers (gas phase, 298.15 K)

### C14H21NO (±0.3 kcal/mol)

isomer: ΔH relative to the lowest isomer listed (kcal/mol)
CO/C(Cc1ccccc1)=N/CC(C)(C)C: 0.0
CO/C(Cc1ccccc1)=N\CC(C)(C)C: 4.5

### C8H9NO2S (±0.5 kcal/mol)

CSc1ccc(C(N)=O)cc1O: 0.0
CSc1cncc(OC(C)=O)c1: 18.1
C/N=C(\CC(=O)O)c1cccs1: 18.3
C=Cc1cccnc1S(C)(=O)=O: 42.0
CC(=O)O[N@]1C[C@@H]1c1cccs1: 72.1

### C12H13NOS (±0.2 kcal/mol)

C=C[C@H](S/C=C/c1ccccc1)C(N)=O: 0.0
C=C[C@H](S/C=C\c1ccccc1)C(N)=O: 0.1